Computed enthalpies of homolysis (gas phase, 298.15 K, some bonds left out, machine-learned potential, ±2 kJ/mol)

CC(=O)OC1CCCC(S(C)(=O)=O)O1

bond: radicals formed; enthalpy of homolysis (kJ/mol)
- C-S: CC(=O)OC1CCC[CH]O1 + C[S](=O)=O; 292.9
- C-S: CC(=O)OC1CCCC([S](=O)=O)O1 + [CH3]; 304.1
- C-O: CC([O])=O + CS(=O)(=O)C1CCC[CH]O1; 388.2
- C-C: [CH3] + CS(=O)(=O)C1CCCC(O[C]=O)O1; 397.9
- C-H: CC(=O)OC1CCC[C](S(C)(=O)=O)O1 + [H]; 403.0
- C-O: C[C]=O + CS(=O)(=O)C1CCCC([O])O1; 409.0
- C-H: [CH2]C(=O)OC1CCCC(S(C)(=O)=O)O1 + [H]; 412.6
- C-H: CC(=O)O[C]1CCCC(S(C)(=O)=O)O1 + [H]; 414.0
- C-H: CC(=O)OC1C[CH]CC(S(C)(=O)=O)O1 + [H]; 415.3
- C-H: CC(=O)OC1[CH]CCC(S(C)(=O)=O)O1 + [H]; 425.4
- C-H: [CH2]S(=O)(=O)C1CCCC(OC(C)=O)O1 + [H]; 438.5

CCc1ncccc1CN

- C-N: [CH2]c1cccnc1CC + [NH2]; 306.0
- C-C: [CH3] + [CH2]c1ncccc1CN; 328.4
- C-H: CCc1ncccc1[CH]N + [H]; 335.0
- C-H: C[CH]c1ncccc1CN + [H]; 367.3
- C-C: CCc1[c]cccn1 + [CH2]N; 395.3
- C-C: [CH2]C + NCc1[c]nccc1; 407.4
- N-H: CCc1ncccc1C[NH] + [H]; 417.3
- C-H: [CH2]Cc1ncccc1CN + [H]; 424.0
- C-H: CCc1n[c]ccc1CN + [H]; 447.3
- C-H: CCc1ncc[c]c1CN + [H]; 466.9
- C-H: CCc1nc[c]cc1CN + [H]; 473.8

O=C(O)CC(=CF)C1CC1

- C-C: O=[C]O + [CH2]C(=CF)C1CC1; 331.4
- C-H: O=C(O)[CH]C(=CF)C1CC1 + [H]; 352.6
- C-C: [CH2]C(=O)O + FC=[C]C1CC1; 401.7
- C-H: O=C(O)CC(=CF)[C]1CC1 + [H]; 404.0
- C-H: O=C(O)CC(=CF)C1[CH]C1 + [H]; 454.0
- C-O: O=[C]CC(=CF)C1CC1 + [OH]; 456.5
- O-H: [O]C(=O)CC(=CF)C1CC1 + [H]; 458.0
- C-C: O=C(O)C[C]=CF + [CH]1CC1; 471.0
- C-H: O=C(O)CC(=[C]F)C1CC1 + [H]; 476.8
- C-F: [CH]=C(CC(=O)O)C1CC1 + [F]; 521.8

COc1ccc(O)c(C#N)c1

- C-O: [CH3] + N#Cc1cc([O])ccc1O; 266.4
- O-H: COc1ccc([O])c(C#N)c1 + [H]; 360.9
- C-H: [CH2]Oc1ccc(O)c(C#N)c1 + [H]; 410.1
- C-O: C[O] + N#Cc1c[c]ccc1O; 427.3
- C-H: COc1[c]cc(O)c(C#N)c1 + [H]; 474.4
- C-O: COc1cc[c]c(C#N)c1 + [OH]; 477.9
- C-H: COc1[c]c(C#N)c(O)cc1 + [H]; 479.4
- C-H: COc1c[c]c(O)c(C#N)c1 + [H]; 482.9
- C-C: COc1c[c]c(O)cc1 + [C]#N; 569.2

CN(C)c1nc2ccc(O)cc2[nH]1

- C-N: [CH3] + C[N]c1nc2ccc(O)cc2[nH]1; 277.2
- N-H: CN(C)C1=Nc2ccc(O)cc2[N]1 + [H]; 334.5
- O-H: CN(C)c1nc2ccc([O])cc2[nH]1 + [H]; 336.8
- C-H: [CH2]N(C)c1nc2ccc(O)cc2[nH]1 + [H]; 381.1
- C-N: C[N]C + Oc1ccc2n[c][nH]c2c1; 433.6
- C-O: CN(C)c1nc2cc[c]cc2[nH]1 + [OH]; 462.9
- C-H: CN(C)c1nc2c[c]c(O)cc2[nH]1 + [H]; 474.8
- C-H: CN(C)c1nc2[c]cc(O)cc2[nH]1 + [H]; 478.6
- C-H: CN(C)c1nc2ccc(O)[c]c2[nH]1 + [H]; 479.1

FCC1=CC1

- C-H: F[CH]C1=CC1 + [H]; 349.2
- C-F: [F] + [CH2]C1=CC1; 396.7
- C-H: FCC1=C[CH]1 + [H]; 416.2
- C-C: [CH2]F + [C]1=CC1; 423.8
- C-H: FCC1=[C]C1 + [H]; 459.3

O=C(OCC1CC1)c1cccc(S)c1

- S-H: O=C(OCC1CC1)c1cccc([S])c1 + [H]; 338.4
- C-O: [O]C(=O)c1cccc(S)c1 + [CH2]C1CC1; 365.7
- C-S: O=C(OCC1CC1)c1c[c]ccc1 + [SH]; 367.3
- C-H: O=C(O[CH]C1CC1)c1cccc(S)c1 + [H]; 401.8
- C-C: [CH2]OC(=O)c1cccc(S)c1 + [CH]1CC1; 413.2
- C-O: O=[C]c1cccc(S)c1 + [O]CC1CC1; 420.0
- C-C: O=[C]OCC1CC1 + Sc1c[c]ccc1; 448.1
- C-H: O=C(OC[C]1CC1)c1cccc(S)c1 + [H]; 449.2
- C-H: O=C(OCC1[CH]C1)c1cccc(S)c1 + [H]; 456.1
- C-H: O=C(OCC1CC1)c1c[c]cc(S)c1 + [H]; 472.5
- C-H: O=C(OCC1CC1)c1cc[c]c(S)c1 + [H]; 474.6
- C-H: O=C(OCC1CC1)c1[c]c(S)ccc1 + [H]; 476.3
- C-H: O=C(OCC1CC1)c1[c]ccc(S)c1 + [H]; 478.5

O=C(O)C(CBr)C1CO1

- C-Br: [CH2]C(C(=O)O)C1CO1 + [Br]; 298.7
- C-C: O=C(O)[CH]C1CO1 + [CH2]Br; 338.4
- C-C: O=[C]O + BrC[CH]C1CO1; 358.3
- C-C: O=C(O)[CH]CBr + [CH]1CO1; 367.9
- C-H: O=C(O)[C](CBr)C1CO1 + [H]; 374.1
- C-H: O=C(O)C([CH]Br)C1CO1 + [H]; 419.0
- C-H: O=C(O)C(CBr)[C]1CO1 + [H]; 436.3
- C-H: O=C(O)C(CBr)C1[CH]O1 + [H]; 438.9
- C-O: O=[C]C(CBr)C1CO1 + [OH]; 459.7
- O-H: [O]C(=O)C(CBr)C1CO1 + [H]; 463.7